Geometry (calculated, isolated molecules, Å, at the energy minimum):

34
C12H17N3OS
C 0.41 -0.47 1.46
C -1.71 0.55 2.29
H 2.73 0.81 -2.58
H 2.63 1.75 1.98
H 0.65 1.54 3.13
C -1.64 -1.80 1.26
H 2.50 1.59 -5.08
C -0.49 -1.08 -0.88
H -2.30 1.46 2.37
C 1.76 1.07 -4.49
H 1.36 -0.30 -0.80
N 0.52 1.78 2.15
C -0.29 -1.50 0.58
H 2.46 -0.46 1.60
N 0.59 -0.49 -1.44
H -1.50 0.20 3.31
H 0.30 -2.42 0.55
H -2.79 -0.12 0.55
H 1.73 2.05 0.49
H -3.38 -0.81 2.05
S 0.25 0.65 -5.17
C -0.29 -0.08 -3.72
C 1.74 1.48 1.41
H -2.21 -2.48 0.63
C -2.47 -0.53 1.51
N 1.75 0.02 1.07
C 0.67 -0.01 -2.74
H -1.26 -0.52 -3.64
H 0.45 -0.91 2.47
C 1.86 0.66 -3.19
H -0.63 1.16 0.55
C -0.41 0.81 1.57
H -1.44 -2.30 2.21
O -1.53 -1.30 -1.48
SMILES: O=C(Nc1ccsc1)[C@@H]1CCC[C@H]2NCN[C@@H]21

28
C11H14ClNO
H 1.57 -2.91 1.04
H -1.12 -0.49 -3.64
C 1.22 0.79 2.07
H -0.35 2.36 -0.05
N -0.87 0.73 -1.20
H -0.59 -1.74 0.76
C 0.26 -1.21 1.18
Cl -0.70 -2.39 -2.33
C 0.48 0.72 -1.73
H -1.36 1.58 2.06
H 3.28 0.67 2.65
C 2.57 -1.19 1.85
C -1.14 1.60 -0.06
C -1.65 -0.96 -2.82
H 1.19 0.50 -0.93
H -2.62 -1.32 -3.15
O -3.01 0.01 -1.14
H 0.72 1.69 -2.16
H 3.52 -1.70 1.97
C -1.17 0.86 1.27
H 1.12 1.83 2.37
H -2.10 2.09 -0.23
C -1.89 -0.03 -1.64
H -2.00 0.16 1.25
C 1.48 -1.87 1.33
C 0.12 0.12 1.54
H 0.60 -0.04 -2.49
C 2.44 0.14 2.23
SMILES: CN(CCc1ccccc1)C(=O)CCl

36
C16H16N2O2
C 1.72 3.20 -2.45
C -1.34 -1.00 -1.95
H 0.64 0.14 -3.46
O -1.59 -2.10 2.53
H 2.42 -1.41 0.77
O -0.92 -0.00 2.12
C 0.79 0.97 -2.78
C 0.76 -4.42 1.43
C 0.27 -1.83 1.14
H 1.87 2.09 -4.26
C -0.79 -1.20 1.97
N 1.29 4.11 -0.14
C 1.22 3.16 -1.14
C 0.28 0.90 -1.49
C 0.52 -3.24 1.32
C 0.48 -1.26 -0.28
C -0.47 -0.27 -0.92
H -3.19 -2.39 3.72
H -1.90 -1.80 -1.47
C 0.52 2.03 -0.70
H 1.41 0.06 1.22
H -0.73 -1.45 -2.74
H 0.96 -5.45 1.54
H -3.28 -0.90 2.75
H 2.25 4.07 -2.81
H 0.82 -2.04 -0.96
H 0.52 4.02 1.83
N 0.17 2.31 0.61
C 1.45 -0.93 0.79
H -1.14 0.12 -0.16
H -2.21 -0.97 4.16
C -2.64 -1.54 3.34
C 0.66 3.56 0.87
H -2.04 -0.32 -2.42
C 1.50 2.09 -3.25
H -0.29 1.69 1.25
SMILES: C#C[C@@]1(C(=O)OC)C[C@@H]1[C@H](C)c1cccc2nc[nH]c12

36
C16H16N2O2
H -1.16 -3.75 0.11
H -4.37 0.65 -2.44
N -0.17 -1.89 0.45
C -3.81 -0.23 -2.15
H 0.25 1.56 -0.93
C 1.73 -0.21 0.32
H -4.47 -1.06 -1.94
C 1.08 -1.43 0.09
C 3.62 -1.19 -0.90
C 1.67 -2.50 -0.61
H 2.81 1.62 2.08
H -2.60 -0.64 3.32
H 1.48 2.78 2.07
H -0.92 2.92 1.59
H 0.55 0.54 1.92
C -1.52 1.23 0.31
C -0.27 -3.16 -0.04
C -0.94 2.61 0.55
H 4.63 -1.05 -1.27
H 2.45 2.54 0.62
O -2.09 1.74 -1.94
C -2.26 1.05 -0.97
N 0.80 -3.57 -0.67
H -1.21 3.36 -0.17
C -0.02 1.53 0.12
C 1.04 0.94 1.03
O -3.11 0.02 -0.92
H -0.87 -1.40 0.97
C 3.02 -0.13 -0.20
H 3.59 0.78 -0.06
C 2.96 -2.38 -1.12
C -1.95 0.49 1.46
H 3.42 -3.20 -1.65
C 2.01 2.03 1.47
C -2.28 -0.12 2.45
H -3.10 -0.48 -2.94
SMILES: C#C[C@@]1(C(=O)OC)C[C@H]1[C@H](C)c1cccc2nc[nH]c12